**Computed tautomeric equilibria (gas phase, 298.15 K, ±3 kJ/mol)**

tautomer A: tautomer B, ΔH (A to B) (kJ/mol), ΔG (A to B) (kJ/mol)
- CCOc1ncc(NC(O)=Nc2cc[nH]c2)[nH]1: CCOc1nc(NC(=O)Nc2cc[nH]c2)c[nH]1, -69, -69
- CCOc1nc(N=C(O)Nc2cc[nH]c2)c[nH]1: CCOc1nc(NC(=O)Nc2cc[nH]c2)c[nH]1, -35, -37
- CCOc1ncc(N=C(O)Nc2cc[nH]c2)[nH]1: CCOc1nc(NC(=O)Nc2cc[nH]c2)c[nH]1, -62, -63
- CCOc1nc(NC(O)=Nc2cc[nH]c2)c[nH]1: CCOc1nc(NC(=O)Nc2cc[nH]c2)c[nH]1, -62, -62
- CCOc1nc(=NC(C)=O)cc(C(O)c2nnc3nn[nH]c3n2)[nH]1: CCOc1nc(NC(C)=O)cc(C(O)c2nnc3[nH]nnc3n2)n1, -69, -69
- CCOc1nc(N=C(C)O)cc(C(O)c2nnc3nnnc-3[nH]2)n1: CCOc1nc(NC(C)=O)cc(C(O)c2nnc3[nH]nnc3n2)n1, -64, -67
- C=C(O)Nc1cc(C(O)c2nnc3nn[nH]c3n2)nc(OCC)n1: CCOc1nc(NC(C)=O)cc(C(O)c2nnc3[nH]nnc3n2)n1, -76, -81
- C=C(O)N=c1cc(C(O)c2nnc3nnnc-3[nH]2)[nH]c(OCC)n1: CCOc1nc(NC(C)=O)cc(C(O)c2nnc3[nH]nnc3n2)n1, -205, -206
- C=C(O)n1nc(OCC)nc1S(=O)(=O)CC: CCOc1nc(S(=O)(=O)CC)n(C(C)=O)n1, -69, -71
- CCOc1nc2nn[nH]c2c(OCO)c1Br: CCOc1nc2n[nH]nc2c(OCO)c1Br, -13, -11
- CCOc1nc2[nH]nnc2c(OCO)c1Br: CCOc1nc2n[nH]nc2c(OCO)c1Br, 14, 14
- CCOc1[nH]c2nnnc-2c(OCO)c1Br: CCOc1nc2n[nH]nc2c(OCO)c1Br, -58, -58